**Calculated bonds broken and formed (isolated molecules, 298.15 K, bond dissociation enthalpies in kJ/mol, ±2 kJ/mol)**

CC(OC(F)(F)F)C(=O)O + hydrogen ([H][H]) -> formic acid (O=CO) + CCOC(F)(F)F
Broken: C-C in CC(OC(F)(F)F)C(=O)O 364, H-H in hydrogen ([H][H]) 435
Formed: C-H in formic acid (O=CO) 412, C-H in CCOC(F)(F)F 414
ΔH = 799 - 826 = -27 kJ/mol